## Calculated tautomers (isolated molecules, 298.15 K, machine-learned potential, ±3 kJ/mol)

tautomer A: tautomer B, ΔH (A to B) (kJ/mol), ΔG (A to B) (kJ/mol), B at equilibrium (%)
OCC1=CC=CC(=Cc2ccccc2)N1: OCc1cccc(Cc2ccccc2)n1, -77.3, -77.3, >99
O=c1cccc(-c2ccccc2)[nH]1: Oc1cccc(-c2ccccc2)n1, -4.6, -3.8, 82